Heart of single atoms of Ca, Ca20, computed

Start (Å):
Ca (-0.03, 2.21, -0.02); Ca (0.87, 4.05, -0.00); Ca (2.55, 4.90, -0.03); Ca (4.78, 4.87, 0.01); Ca (6.32, 3.64, 0.01); Ca (6.86, 1.59, -0.09); Ca (6.12, -0.22, -0.03); Ca (4.93, -1.98, -0.03); Ca (3.29, -3.45, -0.09); Ca (1.73, -4.78, -0.05); Ca (0.53, -6.41, -0.07); Ca (-1.93, -4.74, -0.02); Ca (-3.41, -3.42, -0.05); Ca (-4.80, -2.04, 0.01); Ca (-6.08, -0.37, 0.01); Ca (-6.90, 1.57, -0.03); Ca (-6.28, 3.55, 0.13); Ca (-4.88, 4.95, -0.03); Ca (-2.63, 4.94, -0.05); Ca (-1.06, 3.99, -0.02)

Relaxed: Ca20
Energy released: 2058 kcal/mol, ±2%

Relaxed positions (Å):
Ca -1.53 1.51 -2.97
Ca 0.57 3.09 -0.14
Ca 2.32 0.47 -2.39
Ca 5.69 -0.64 -0.92
Ca 8.17 2.23 -1.15
Ca 6.63 1.45 2.10
Ca 4.50 3.07 -0.60
Ca 2.94 0.33 1.41
Ca -0.41 1.17 3.19
Ca 0.66 -2.51 2.88
Ca 2.50 -2.97 -0.50
Ca -1.32 -4.13 0.01
Ca -0.34 -0.62 -0.06
Ca -3.13 -1.55 2.27
Ca -3.77 -1.35 -1.49
Ca -6.40 0.31 0.77
Ca -3.07 1.83 0.50
Ca -5.96 4.16 0.61
Ca -2.78 4.86 -1.54
Ca -5.29 2.09 -2.43

Heated to 2200 K, 1.5 ps at each temperature: Ca18 and 2 Ca

---

Ladder of single atoms of Be and O, Be8O9

Start (Å):
O (0.03, -0.08, 0.04); Be (0.09, 1.64, -0.07); O (-0.11, 3.22, -0.08); Be (-0.09, 4.63, 0.08); O (0.08, 6.23, 0.04); Be (0.11, 7.84, 0.04); O (-0.12, 9.54, 0.06); Be (3.26, -0.10, -0.01); O (3.38, 1.59, 0.09); Be (3.23, 3.26, 0.02); O (3.24, 4.79, -0.03); Be (3.35, 6.35, -0.04); O (3.31, 7.94, 0.05); Be (3.25, 9.55, 0.06); O (1.66, 1.85, 0.06); Be (1.62, 4.99, -0.04); O (1.64, 8.01, -0.01)

Relaxed: Be8O9
Energy released: 29.0 eV, ±2%

---

Pair of linked rings of single atoms of C and H, C12H12

Start (Å):
H (2.11, -0.01, -0.02); H (1.67, 1.05, 0.03); H (0.91, 1.68, -0.05); H (0.04, 2.02, -0.11); H (-0.99, 1.91, 0.02); H (-1.75, 0.95, -0.08); H (-1.87, -0.03, 0.05); H (-1.78, -0.94, -0.13); H (-1.07, -1.89, -0.04); H (-0.08, -2.13, 0.04); H (0.99, -1.70, -0.02); H (1.73, -0.99, -0.06); C (4.21, 0.03, -0.03); C (3.86, 0.04, 0.99); C (3.13, -0.02, 1.64); C (2.13, -0.05, 1.96); C (1.03, 0.07, 1.90); C (0.30, 0.04, 0.99); C (0.21, 0.00, -0.06); C (0.41, 0.01, -1.04); C (1.16, -0.07, -1.80); C (2.12, 0.01, -2.02); C (3.01, 0.00, -1.65); C (3.86, -0.04, -1.01)

Relaxed: C12 and 6 H2 (hydrogen)
Energy released: 5673 kJ/mol, ±2%

---

Pair of linked rings of single atoms of C, C24

Start (Å):
C (2.93, -0.08, -0.08); C (2.36, 1.41, 0.01); C (1.41, 2.43, 0.09); C (0.09, 2.79, -0.05); C (-1.44, 2.46, -0.01); C (-2.42, 1.33, -0.01); C (-2.72, -0.10, -0.02); C (-2.40, -1.38, -0.03); C (-1.46, -2.49, 0.04); C (0.05, -2.78, -0.05); C (1.43, -2.43, 0.09); C (2.46, -1.43, 0.09); C (5.94, -0.04, -0.03); C (5.34, -0.11, 1.43); C (4.38, -0.03, 2.36); C (2.98, 0.01, 2.67); C (1.35, -0.04, 2.53); C (0.49, -0.03, 1.37); C (0.10, -0.03, 0.09); C (0.60, -0.02, -1.41); C (1.48, -0.08, -2.52); C (2.99, 0.12, -2.74); C (4.32, 0.08, -2.34); C (5.39, 0.01, -1.37)

Relaxed: 2 C12
Energy released: 18.6 eV, ±2%

Heated to 2200 K, 1.5 ps at each temperature: C24

---

Pair of linked rings of single atoms of C, Cl and Mg, C7Cl6Mg10

Start (Å):
C 4.18 -0.02 -0.09
Mg 3.49 1.97 0.11
Mg 1.80 3.34 0.07
Mg -0.00 3.97 0.01
C -2.04 3.61 -0.05
C -3.35 1.95 0.00
Cl -3.33 -1.97 0.04
Mg -2.05 -3.69 0.07
Mg -0.01 -3.90 -0.04
C 1.95 -3.33 0.02
Mg 3.42 -2.12 -0.11
Cl 8.17 -0.04 0.09
Cl 7.52 0.01 1.95
Cl 6.16 0.02 3.37
C 4.12 -0.11 3.98
C 2.04 0.08 3.50
C 0.69 0.05 1.92
Mg 0.30 0.05 0.05
Mg 0.62 -0.04 -1.95
Cl 2.09 0.03 -3.51
Cl 4.24 -0.02 -3.97
Mg 6.05 0.06 -3.34
Mg 7.42 -0.14 -1.94

Relaxed: C7Cl5Mg9 and MgCl
Energy released: 56.5 eV, ±2%

Relaxed positions (Å):
C 3.80 -0.09 -0.61
Mg 4.20 1.12 1.08
Mg 3.08 4.00 2.51
Mg -0.19 3.06 1.13
C -0.11 1.88 -0.49
C 0.20 1.14 -1.45
Cl -2.45 -7.34 1.30
Mg -1.15 -5.66 0.76
Mg 0.43 -3.48 0.05
C 1.20 -1.82 -0.78
Mg 3.23 -2.15 -0.94
Cl 5.30 -3.31 -0.40
Cl 6.32 0.12 1.83
Cl 4.99 3.55 1.44
C 1.07 3.58 2.67
C 1.61 2.36 2.46
C 2.25 1.33 2.02
Mg 1.69 0.11 0.16
Mg 0.87 -0.60 -2.44
Cl 2.37 -0.12 -4.15
Cl 5.28 2.31 -3.40
Mg 3.92 0.80 -2.49
Mg 5.60 -1.01 -0.06

Heated to 2200 K, 1.5 ps at each temperature: C7Cl5Mg8, MgCl and Mg

---

Wheel of single atoms of Al and O, Al22O5

Start (Å):
Al 5.61 0.05 0.08
Al 5.00 1.89 0.03
Al 4.09 3.34 -0.11
Al 2.72 4.79 0.01
Al 1.00 5.21 -0.05
Al -0.93 5.36 0.02
Al -2.72 4.67 -0.07
Al -4.04 3.50 -0.01
Al -5.05 1.84 -0.06
Al -5.52 -0.17 -0.03
Al -5.08 -1.91 0.05
Al -3.98 -3.50 0.03
Al -2.76 -4.71 -0.01
Al -1.06 -5.20 -0.10
Al 0.91 -5.29 -0.14
Al 2.82 -4.70 0.03
Al 4.13 -3.47 0.04
Al 5.14 -1.86 -0.00
O -3.74 0.02 -0.06
O -1.85 -0.04 0.03
O 0.06 0.02 0.03
O 1.76 -0.04 -0.05
O 3.72 0.01 -0.02
Al -0.11 -3.64 -0.06
Al -0.04 -1.86 0.00
Al 0.09 1.89 -0.05
Al 0.03 3.72 0.05

Relaxed: Al22O5
Energy released: 98.2 eV, ±2%

Heated to 2200 K, 1.5 ps at each temperature: Al20O4 and Al2O